## Calculated effects of one substituent (gas phase, 298.15 K, ±0.5 kcal/mol)

### Bond dissociation enthalpy

substituent	molecule	product	bond dissociation enthalpy (kcal/mol)
dimethylamino	C#CCC(CN(C)C)OC(C)=O	C#CC[CH]CN(C)C + CC([O])=O	89.8
tert-butyl	C#CCC(CC(C)(C)C)OC(C)=O	C#CC[CH]CC(C)(C)C + CC([O])=O	90.1
acetyl	C#CCC(CC(C)=O)OC(C)=O	C#CC[CH]CC(C)=O + CC([O])=O	90.4
H	C#CCC(C)OC(C)=O	C#CC[CH]C + CC([O])=O	90.8
cyanomethyl	C#CCC(CCC#N)OC(C)=O	C#CC[CH]CCC#N + CC([O])=O	90.8

substituent	molecule	product	bond dissociation enthalpy (kcal/mol)
4-chlorophenyl	NCC(CS)c1ccc(Cl)cc1	N[CH]C(CS)c1ccc(Cl)cc1 + [H]	91.5
cyano	N#CC(CN)CS	N#CC([CH]N)CS + [H]	91.7
H	NCCCS	N[CH]CCS + [H]	92.0
trifluoromethyl	NCC(CS)C(F)(F)F	N[CH]C(CS)C(F)(F)F + [H]	92.1
methyl	CC(CN)CS	CC([CH]N)CS + [H]	92.4

### Deprotonation enthalpy

substituent	molecule	product	deprotonation enthalpy (kcal/mol)
carbamoyl	COCS(=O)(=O)NCC(N)=O	CO[CH-]S(=O)(=O)NCC(N)=O	359.5
acetamido	COCS(=O)(=O)NCNC(C)=O	CO[CH-]S(=O)(=O)NCNC(C)=O	359.7
trifluoromethyl	COCS(=O)(=O)NCC(F)(F)F	CO[CH-]S(=O)(=O)NCC(F)(F)F	361.4
methoxycarbonyl	COCS(=O)(=O)NCC(=O)OC	CO[CH-]S(=O)(=O)NCC(=O)OC	367.5
phenyl	COCS(=O)(=O)NCc1ccccc1	CO[CH-]S(=O)(=O)NCc1ccccc1	368.3